**Calculated proton affinities (isolated molecules, 298.15 K, from a machine-learned potential, ±0.02 eV)**

O=C(NF)NOc1ccccc1:

ion formed	atom	proton affinity (eV)
[OH+]=C(NF)NOc1ccccc1	O	8.719

O=C(NF)Nc1ccc(C(F)(F)F)cc1:

ion formed	atom	proton affinity (eV)
[OH+]=C(NF)Nc1ccc(C(F)(F)F)cc1	O	8.544

O=C(NO)Nc1ccc(Cl)cc1:

ion formed	atom	proton affinity (eV)
ONC(=[OH+])Nc1ccc(Cl)cc1	O	9.081

O=C(NOC(F)(F)F)NC(F)(F)F:

ion formed	atom	proton affinity (eV)
[OH+]=C(NOC(F)(F)F)NC(F)(F)F	O	8.226

O=C(NS)Nc1ccco1:

ion formed	atom	proton affinity (eV)
[OH+]=C(NS)Nc1ccco1	O	9.151

O=C(N[SiH3])NC1CC1:

ion formed	atom	proton affinity (eV)
[OH+]=C(N[SiH3])NC1CC1	O	9.374

O=C(Nc1ccccc1)Nc1ccco1:

ion formed	atom	proton affinity (eV)
[OH+]=C(Nc1ccccc1)Nc1ccco1	O	9.481

O=C(Nc1ccco1)Nc1ccco1:

ion formed	atom	proton affinity (eV)
[OH+]=C(Nc1ccco1)Nc1ccco1	O	9.335